A relaxed molecule, calculated positions (Å). Atoms in the order of the SMILES, hydrogens last

**CS(=O)(=O)C=[N+]=[N-]**

{"atoms": ["C", "S", "O", "O", "C", "N", "N", "H", "H", "H", "H"],
 "positions": [[-1.299, 0.049, 0.856], [0.022, -0.817, 0.068], [1.033, -1.045, 1.054], [-0.559, -1.885, -0.682], [0.673, 0.305, -1.082], [1.766, 0.935, -0.744], [2.706, 1.466, -0.42], [-0.897, 0.923, 1.361], [-1.73, -0.644, 1.577], [-2.037, 0.326, 0.109], [0.321, 0.386, -2.094]]}